Bonds broken and formed (calculated, gas phase, 298.15 K, bond dissociation enthalpies in kcal/mol, from a machine-learned potential, ±0.6 kcal/mol):

CCc1ccc2ccc(CC)nc2c1 + chloromethane, CCl → CCCc1ccc2ccc(CC)cc2n1 + hydrogen chloride, Cl: ΔH -7.6 kcal/mol
  broken: C-H in CCc1ccc2ccc(CC)nc2c1 101.8, C-Cl in chloromethane, CCl 83.6
  formed: C-C in CCCc1ccc2ccc(CC)cc2n1 90.0, H-Cl in hydrogen chloride, Cl 103.0

CCc1ccc2ccc(CN)nc2c1 + chloromethane, CCl → CCc1ccc2ccc(CC)nc2c1 + NCl: ΔH 18.5 kcal/mol
  broken: C-N in CCc1ccc2ccc(CN)nc2c1 74.7, C-Cl in chloromethane, CCl 83.6
  formed: C-C in CCc1ccc2ccc(CC)nc2c1 78.5, N-Cl in NCl 61.3

CCc1ccc2ccc(CO)cc2n1 + chloromethane, CCl → CC(C)c1ccc2ccc(CO)cc2n1 + hydrogen chloride, Cl: ΔH -9.0 kcal/mol
  broken: C-H in CCc1ccc2ccc(CO)cc2n1 86.8, C-Cl in chloromethane, CCl 83.6
  formed: C-C in CC(C)c1ccc2ccc(CO)cc2n1 76.4, H-Cl in hydrogen chloride, Cl 103.0

CCc1ccc2ccc(N)cc2n1 + chlorine, ClCl → Nc1ccc2ccc(CCCl)nc2c1 + hydrogen chloride, Cl: ΔH -29.3 kcal/mol
  broken: C-H in CCc1ccc2ccc(N)cc2n1 101.7, Cl-Cl in chlorine, ClCl 57.8
  formed: C-Cl in Nc1ccc2ccc(CCCl)nc2c1 85.8, H-Cl in hydrogen chloride, Cl 103.0